# Bond dissociation enthalpy by substituent (computed, gas phase, 298.15 K, machine-learned potential, ±2 kJ/mol)

{"substituent": "hydroxy", "molecule": "O=CCOCO", "product": "O=C[CH]OCO + [H]", "bond_dissociation_enthalpy_kj_per_mol": 334.1}
{"substituent": "acetyl", "molecule": "CC(=O)COCC=O", "product": "CC(=O)CO[CH]C=O + [H]", "bond_dissociation_enthalpy_kj_per_mol": 338.7}
{"substituent": "amino", "molecule": "NCOCC=O", "product": "NCO[CH]C=O + [H]", "bond_dissociation_enthalpy_kj_per_mol": 340.8}
{"substituent": "formyl", "molecule": "O=CCOCC=O", "product": "O=C[CH]OCC=O + [H]", "bond_dissociation_enthalpy_kj_per_mol": 343.1}
{"substituent": "tert-butyl", "molecule": "CC(C)(C)COCC=O", "product": "CC(C)(C)CO[CH]C=O + [H]", "bond_dissociation_enthalpy_kj_per_mol": 345.5}
{"substituent": "isopropyl", "molecule": "CC(C)COCC=O", "product": "CC(C)CO[CH]C=O + [H]", "bond_dissociation_enthalpy_kj_per_mol": 345.7}
{"substituent": "ethyl", "molecule": "CCCOCC=O", "product": "CCCO[CH]C=O + [H]", "bond_dissociation_enthalpy_kj_per_mol": 345.7}
{"substituent": "methyl", "molecule": "CCOCC=O", "product": "CCO[CH]C=O + [H]", "bond_dissociation_enthalpy_kj_per_mol": 346.1}
{"substituent": "cyclopropyl", "molecule": "O=CCOCC1CC1", "product": "O=C[CH]OCC1CC1 + [H]", "bond_dissociation_enthalpy_kj_per_mol": 346.1}
{"substituent": "vinyl", "molecule": "C=CCOCC=O", "product": "C=CCO[CH]C=O + [H]", "bond_dissociation_enthalpy_kj_per_mol": 346.4}
{"substituent": "dimethylamino", "molecule": "CN(C)COCC=O", "product": "CN(C)CO[CH]C=O + [H]", "bond_dissociation_enthalpy_kj_per_mol": 346.6}
{"substituent": "benzyl", "molecule": "O=CCOCCc1ccccc1", "product": "O=C[CH]OCCc1ccccc1 + [H]", "bond_dissociation_enthalpy_kj_per_mol": 346.7}
{"substituent": "aminomethyl", "molecule": "NCCOCC=O", "product": "NCCO[CH]C=O + [H]", "bond_dissociation_enthalpy_kj_per_mol": 346.8}
{"substituent": "H", "molecule": "COCC=O", "product": "CO[CH]C=O + [H]", "bond_dissociation_enthalpy_kj_per_mol": 346.8}
{"substituent": "dimethylphosphino", "molecule": "CP(C)COCC=O", "product": "CP(C)CO[CH]C=O + [H]", "bond_dissociation_enthalpy_kj_per_mol": 346.9}
{"substituent": "phenyl", "molecule": "O=CCOCc1ccccc1", "product": "O=C[CH]OCc1ccccc1 + [H]", "bond_dissociation_enthalpy_kj_per_mol": 348.1}
{"substituent": "2-thienyl", "molecule": "O=CCOCc1cccs1", "product": "O=C[CH]OCc1cccs1 + [H]", "bond_dissociation_enthalpy_kj_per_mol": 348.2}
{"substituent": "silyl", "molecule": "O=CCOC[SiH3]", "product": "O=C[CH]OC[SiH3] + [H]", "bond_dissociation_enthalpy_kj_per_mol": 348.3}
{"substituent": "mercapto", "molecule": "O=CCOCS", "product": "O=C[CH]OCS + [H]", "bond_dissociation_enthalpy_kj_per_mol": 349.2}
{"substituent": "hydroxymethyl", "molecule": "O=CCOCCO", "product": "O=C[CH]OCCO + [H]", "bond_dissociation_enthalpy_kj_per_mol": 349.3}
{"substituent": "ethynyl", "molecule": "C#CCOCC=O", "product": "C#CCO[CH]C=O + [H]", "bond_dissociation_enthalpy_kj_per_mol": 349.6}
{"substituent": "methoxy", "molecule": "COCOCC=O", "product": "COCO[CH]C=O + [H]", "bond_dissociation_enthalpy_kj_per_mol": 350.2}
{"substituent": "methylthio", "molecule": "CSCOCC=O", "product": "CSCO[CH]C=O + [H]", "bond_dissociation_enthalpy_kj_per_mol": 351.0}
{"substituent": "propargyl", "molecule": "C#CCCOCC=O", "product": "C#CCCO[CH]C=O + [H]", "bond_dissociation_enthalpy_kj_per_mol": 351.1}
{"substituent": "acetamido", "molecule": "CC(=O)NCOCC=O", "product": "CC(=O)NCO[CH]C=O + [H]", "bond_dissociation_enthalpy_kj_per_mol": 351.9}
{"substituent": "carbamoyl", "molecule": "NC(=O)COCC=O", "product": "NC(=O)CO[CH]C=O + [H]", "bond_dissociation_enthalpy_kj_per_mol": 352.0}
{"substituent": "methoxycarbonyl", "molecule": "COC(=O)COCC=O", "product": "COC(=O)CO[CH]C=O + [H]", "bond_dissociation_enthalpy_kj_per_mol": 353.2}
{"substituent": "carboxy", "molecule": "O=CCOCC(=O)O", "product": "O=C[CH]OCC(=O)O + [H]", "bond_dissociation_enthalpy_kj_per_mol": 354.2}
{"substituent": "cyano", "molecule": "N#CCOCC=O", "product": "N#CCO[CH]C=O + [H]", "bond_dissociation_enthalpy_kj_per_mol": 355.7}
{"substituent": "acetoxy", "molecule": "CC(=O)OCOCC=O", "product": "CC(=O)OCO[CH]C=O + [H]", "bond_dissociation_enthalpy_kj_per_mol": 355.9}
{"substituent": "trifluoromethyl", "molecule": "O=CCOCC(F)(F)F", "product": "O=C[CH]OCC(F)(F)F + [H]", "bond_dissociation_enthalpy_kj_per_mol": 356.2}
{"substituent": "nitro", "molecule": "O=CCOC[N+](=O)[O-]", "product": "O=C[CH]OC[N+](=O)[O-] + [H]", "bond_dissociation_enthalpy_kj_per_mol": 358.4}
{"substituent": "chloro", "molecule": "O=CCOCCl", "product": "O=C[CH]OCCl + [H]", "bond_dissociation_enthalpy_kj_per_mol": 360.2}
{"substituent": "bromo", "molecule": "O=CCOCBr", "product": "O=C[CH]OCBr + [H]", "bond_dissociation_enthalpy_kj_per_mol": 360.9}
{"substituent": "methylsulfonyl", "molecule": "CS(=O)(=O)COCC=O", "product": "CS(=O)(=O)CO[CH]C=O + [H]", "bond_dissociation_enthalpy_kj_per_mol": 361.7}
{"substituent": "fluoro", "molecule": "O=CCOCF", "product": "O=C[CH]OCF + [H]", "bond_dissociation_enthalpy_kj_per_mol": 364.0}